Reaction thermochemistry, computed (gas phase, 298.15 K, ±0.5 kcal/mol)

reaction	type	heat of reaction (kcal/mol)	Gibbs energy of reaction (kcal/mol)
CCC(C)C + ClCl -> CC(C)C(C)Cl + Cl	chlorination of a saturated carbon	-31.9	-31.1
CCC(C)C + C -> CC + CC(C)C	exchange of groups with methane	2.1	2.0
CCC(C)C + C -> CC + CCCC	exchange of groups with methane	3.9	3.3
CCC(C)C + ClCl -> CCC(C)CCl + Cl	chlorination of a saturated carbon	-29.2	-28.5
CCC1CCC1 + C -> CC + CC1CCC1	exchange of groups with methane	2.8	2.1
CCC1CCC1 + ClCl -> ClCCC1CCC1 + Cl	chlorination of a saturated carbon	-29.0	-28.6
CCC1CCC1 + [H][H] -> CCCCCC	opening of the four-membered ring with hydrogen	-33.8	-26.6
CCC1CCC1 + [H][H] -> CCC(C)CC	opening of the four-membered ring with hydrogen	-34.3	-27.2
CCCC(C)=O + C -> CC + CCC(C)=O	exchange of groups with methane	2.5	1.3
CCCC(C)=O + CO -> CCCC(C)(O)OC	addition of methanol to the carbonyl group	-8.3	5.4
CCCC(C)=O + C -> CC(C)=O + CCC	exchange of groups with methane	2.8	1.1
CCCC(C)=O + ClCl -> CCCC(=O)CCl + Cl	chlorination of a saturated carbon	-25.0	-24.5
CCCC(F)(F)F + C -> CC + CCC(F)(F)F	exchange of groups with methane	2.5	1.8
CCCC(F)(F)F + C -> CCCC + FC(F)F	exchange of groups with methane	10.6	9.4
CCCC(F)(F)F + ClCl -> CCC(Cl)C(F)(F)F + Cl	chlorination of a saturated carbon	-25.5	-24.6
CCCC(F)(F)F + ClCl -> CC(Cl)CC(F)(F)F + Cl	chlorination of a saturated carbon	-28.7	-27.7
CCCC1CCC1 + C -> CC1CCC1 + CCC	exchange of groups with methane	2.9	1.5
CCCC1CCC1 + [H][H] -> CCCCCCC	opening of the four-membered ring with hydrogen	-33.8	-26.6
CCCC1CCC1 + ClCl -> CCCC1CCC1Cl + Cl	chlorination of a saturated carbon	-33.0	-32.6
CCCC1CCC1 + C -> CC + CCC1CCC1	exchange of groups with methane	2.7	2.0
CCCC=O + NO -> CCCC=NO + O	oxime formation	-12.6	-11.3
CCCC=O + OO -> CCCC(=O)O + O	oxidation of the C(=O)-H group with hydrogen peroxide	-88.8	-87.3
CCCC=O + CN -> CCCC=NC + O	imine formation with methylamine	-4.3	-3.2
CCCC=O + C -> CC=O + CCC	exchange of groups with methane	2.7	1.2